Geometry (computed, isolated molecules, Å, at the energy minimum)

22
C8H10F2OS
H 2.235 0.253 0.857
F -1.360 1.199 2.349
H 1.876 -0.975 -1.933
H 1.044 1.543 0.764
H 1.833 -1.913 -0.431
H -3.266 -1.316 1.747
C 3.002 2.004 -1.726
S -2.612 -1.086 -0.638
C -2.419 -1.540 1.112
C -1.537 -0.439 0.683
H -3.001 1.062 1.217
H -1.924 -2.483 1.291
O -0.201 -0.726 0.667
H -0.094 0.352 -1.100
C 0.573 -0.182 -0.424
C 1.231 -1.341 -1.136
C -1.921 0.948 1.140
H 3.564 2.486 -2.487
C 1.579 0.798 0.177
H 0.473 -1.995 -1.562
F -1.446 1.890 0.287
C 2.371 1.464 -0.853

Structure: C#CC[C@@H](C)O[C@]1(C(F)F)CS1